**Enthalpies of homolysis, calculated (gas phase, 298.15 K, ±2 kJ/mol)**

**CSCC(=O)Nc1cccc(C(F)(F)F)c1**

bond	radicals formed	enthalpy of homolysis (kJ/mol)
C-S	methyl radical, [CH3] + O=C(C[S])Nc1cccc(C(F)(F)F)c1	313.8
C-S	C[S] + [CH2]C(=O)Nc1cccc(C(F)(F)F)c1	297.3
C-C	[CH2]SC + O=[C]Nc1cccc(C(F)(F)F)c1	343.8
C-N	CSC[C]=O + [NH]c1cccc(C(F)(F)F)c1	362.7
C-N	CSCC([NH])=O + FC(F)(F)c1c[c]ccc1	471.1
C-C	CSCC(=O)Nc1c[c]ccc1 + F[C](F)F	461.9
C-F	CSCC(=O)Nc1cccc([C](F)F)c1 + fluorine atom, [F]	500.5
C-H	[CH2]SCC(=O)Nc1cccc(C(F)(F)F)c1 + hydrogen atom, [H]	398.1
C-H	CS[CH]C(=O)Nc1cccc(C(F)(F)F)c1 + hydrogen atom, [H]	373.2
N-H	CSCC(=O)[N]c1cccc(C(F)(F)F)c1 + hydrogen atom, [H]	421.3
C-H	CSCC(=O)Nc1[c]ccc(C(F)(F)F)c1 + hydrogen atom, [H]	476.2
C-H	CSCC(=O)Nc1c[c]cc(C(F)(F)F)c1 + hydrogen atom, [H]	473.6
C-H	CSCC(=O)Nc1cc[c]c(C(F)(F)F)c1 + hydrogen atom, [H]	480.5
C-H	CSCC(=O)Nc1[c]c(C(F)(F)F)ccc1 + hydrogen atom, [H]	480.1

**CSCC(=O)Nc1cccc(Cl)c1**

bond	radicals formed	enthalpy of homolysis (kJ/mol)
C-S	methyl radical, [CH3] + O=C(C[S])Nc1cccc(Cl)c1	313.4
C-S	C[S] + [CH2]C(=O)Nc1cccc(Cl)c1	297.2
C-C	[CH2]SC + O=[C]Nc1cccc(Cl)c1	342.8
C-N	CSC[C]=O + [NH]c1cccc(Cl)c1	360.4
C-N	CSCC([NH])=O + Clc1c[c]ccc1	468.8
C-Cl	CSCC(=O)Nc1c[c]ccc1 + chlorine atom, [Cl]	404.6
C-H	[CH2]SCC(=O)Nc1cccc(Cl)c1 + hydrogen atom, [H]	398.1
C-H	CS[CH]C(=O)Nc1cccc(Cl)c1 + hydrogen atom, [H]	373.6
N-H	CSCC(=O)[N]c1cccc(Cl)c1 + hydrogen atom, [H]	412.0
C-H	CSCC(=O)Nc1[c]ccc(Cl)c1 + hydrogen atom, [H]	476.9
C-H	CSCC(=O)Nc1c[c]cc(Cl)c1 + hydrogen atom, [H]	472.0
C-H	CSCC(=O)Nc1cc[c]c(Cl)c1 + hydrogen atom, [H]	481.9
C-H	CSCC(=O)Nc1[c]c(Cl)ccc1 + hydrogen atom, [H]	481.5

**CSCC(=O)Nc1cccc(F)c1**

bond	radicals formed	enthalpy of homolysis (kJ/mol)
C-S	methyl radical, [CH3] + O=C(C[S])Nc1cccc(F)c1	313.3
C-S	C[S] + [CH2]C(=O)Nc1cccc(F)c1	297.3
C-C	[CH2]SC + O=[C]Nc1cccc(F)c1	343.1
C-N	CSC[C]=O + [NH]c1cccc(F)c1	361.0
C-N	CSCC([NH])=O + Fc1c[c]ccc1	469.9
C-F	CSCC(=O)Nc1c[c]ccc1 + fluorine atom, [F]	529.5
C-H	[CH2]SCC(=O)Nc1cccc(F)c1 + hydrogen atom, [H]	399.2
C-H	CS[CH]C(=O)Nc1cccc(F)c1 + hydrogen atom, [H]	373.9
N-H	CSCC(=O)[N]c1cccc(F)c1 + hydrogen atom, [H]	412.8
C-H	CSCC(=O)Nc1[c]ccc(F)c1 + hydrogen atom, [H]	478.0
C-H	CSCC(=O)Nc1c[c]cc(F)c1 + hydrogen atom, [H]	473.6
C-H	CSCC(=O)Nc1cc[c]c(F)c1 + hydrogen atom, [H]	485.2
C-H	CSCC(=O)Nc1[c]c(F)ccc1 + hydrogen atom, [H]	484.5